**Enthalpies of isomers, computed (gas phase, 298.15 K, ±0.3 kcal/mol)**

**C15H20O3**

isomer: ΔH relative to the lowest isomer listed (kcal/mol)
COc1ccc([C@H]2CC[C@@H](C(=O)OC)CC2)cc1: 0.4
COc1ccc([C@H]2CC[C@H](C(=O)OC)CC2)cc1: 0.0

**C7H14N4O2SSi**

C[Si](C)(C)[C@@H]1N[C@@H]1[C@](O)(S)c1nnon1: 4.0
C[Si](C)(C)[C@@H]1N[C@@H]1[C@@](O)(S)c1nnon1: 3.1
C[Si](C)(C)[C@@H]1N[C@H]1[C@@](O)(S)c1nnon1: 0.1
C[Si](C)(C)[C@@H]1N[C@H]1[C@](O)(S)c1nnon1: 0.0

**C6H9F3O**

O[C@@H]1CC[C@H](C(F)(F)F)C1: 0.9
O[C@@H]1CC[C@@H](C(F)(F)F)C1: 0.0

**C5H6N2O3S**

CS(=O)(=O)[C@@H]1NC(=O)[C@@H]1C#N: 1.2
CS(=O)(=O)[C@@H]1NC(=O)[C@H]1C#N: 0.0

**C10H14N2O2S3**

OCC[C@@H]1C[C@H]2S[C@@H](SCc3ncon3)S[C@H]12: 17.7
OCC[C@@H]1C[C@@H]2S[C@H](SCc3ncon3)S[C@@H]12: 14.3
OCC[C@@H]1C[C@@H]2S[C@@H](SCc3ncon3)S[C@H]12: 0.9
OCC[C@@H]1C[C@H]2S[C@@H](SCc3ncon3)S[C@@H]12: 0.0

**C9H14ClFN2O2S**

CCO[C@@H]([C@H](F)Oc1cc(Cl)sn1)N(C)C: 1.4
CCO[C@@H]([C@@H](F)Oc1cc(Cl)sn1)N(C)C: 0.0

**C4H7O2P**

O=C(O)C/C=C/P: 1.8
C=C[P@@H]CC(=O)O: 0.0

**C5H8ClF2NO**

CO/C(CCl)=N\CC(F)F: 3.3
CO/C(CCl)=N/CC(F)F: 0.0